Enthalpies of isomers (computed, isolated molecules, 298.15 K)

**C15H16N6O2S (±0.015 eV)**

isomer: ΔH relative to the lowest isomer listed (eV)
O[C@@H](c1ncco1)[C@@H]1NCCC[C@H]1Sc1cnc2cnncc2n1: 0.000
O[C@@H](c1ncco1)[C@H]1NCCC[C@H]1Sc1cnc2cnncc2n1: 0.042
O[C@@H](c1ncco1)[C@@H]1NCCC[C@@H]1Sc1cnc2cnncc2n1: 0.128
O[C@@H](c1ncco1)[C@H]1NCCC[C@@H]1Sc1cnc2cnncc2n1: 0.255

**C8H11BO4 (±0.01 eV)**

CC(=O)O[C@H]1C=C[C@@H](B(O)O)C=C1: 0.000
CC(=O)O[C@H]1C=C[C@H](B(O)O)C=C1: 0.104

**C18H16N4 (±0.04 eV)**

c1ccc2c(c1)CCC[C@@H]2/N=N/c1ccc2ncncc2c1: 0.000
C(#Cc1cnnn1CCCc1ccccc1)c1cccnc1: 1.678

**C8H12N3O3P (±0.011 eV)**

C[P@@](c1cnco1)[C@@H](/C=N/O)O[C@H]1CN1: 0.000
C[P@@](c1cnco1)[C@@H](/C=N/O)O[C@@H]1CN1: 0.010
C[P@@](c1cnco1)[C@@H](/C=N\O)O[C@H]1CN1: 0.037
C[P@@](c1cnco1)[C@@H](/C=N\O)O[C@@H]1CN1: 0.042

**C8H18N2O (±0.02 eV)**

CC(=O)NC[C@@H](N)CC(C)C: 0.000
CC(C)CC(=O)NCN(C)C: 0.525
C[C@@]1(CCO)CCNC[C@@H]1N: 0.886
CC(C)(C)[C@@H]1CN(N)CCO1: 1.863

**C7H11ClO (±0.008 eV)**

CC[C@@H]1CC[C@H](Cl)C1=O: 0.000
CC[C@@H]1CC[C@@H](Cl)C1=O: 0.010